Computed conformers (gas phase, atoms numbered as in the SMILES, hydrogens last, machine-learned potential, ±0.4 kJ/mol):

CS(=O)(=O)CC(=O)C(=O)CS(C)(=O)=O

conformer	shape	energy above the lowest (kJ/mol)
1	C1-S2-C5-C6 -62°; S2-C5-C6-O7 103°; C5-C6-C8-O9 -25°; C6-C8-C10-S11 -79°; C8-C10-S11-C12 -62°	0.0
2	C1-S2-C5-C6 -75°; S2-C5-C6-O7 80°; C5-C6-C8-O9 -2°; C6-C8-C10-S11 96°; C8-C10-S11-C12 75°	13.3
3	C1-S2-C5-C6 -111°; S2-C5-C6-O7 -104°; C5-C6-C8-O9 2°; C6-C8-C10-S11 -75°; C8-C10-S11-C12 110°	17.3

C[S@](=O)CC(=O)C(=O)CBr

conformer	shape	energy above the lowest (kJ/mol)
1	C1-S2-C4-C5 77°; S2-C4-C5-O6 -95°; C4-C5-C7-O8 37°; C5-C7-C9-Br10 -174°	0.0
2	C1-S2-C4-C5 78°; S2-C4-C5-O6 -92°; C4-C5-C7-O8 27°; C5-C7-C9-Br10 -88°	1.6
3	C1-S2-C4-C5 -69°; S2-C4-C5-O6 103°; C4-C5-C7-O8 -26°; C5-C7-C9-Br10 -72°	5.2
4	C1-S2-C4-C5 150°; S2-C4-C5-O6 96°; C4-C5-C7-O8 -38°; C5-C7-C9-Br10 169°	6.9
5	C1-S2-C4-C5 -76°; S2-C4-C5-O6 84°; C4-C5-C7-O8 16°; C5-C7-C9-Br10 76°	7.5